Calculated proton affinities (gas phase, 298.15 K, ±0.5 kcal/mol)

C#Cc1cccc(SC)n1

| ion formed | atom | proton affinity (kcal/mol) |
| --- | --- | --- |
| C#Cc1cccc(SC)[nH+]1 | N | 223.9 |
| C#Cc1cccc([SH+]C)n1 | S | 198.5 |

C#Cc1cccc([N+](=O)[O-])n1

| ion formed | atom | proton affinity (kcal/mol) |
| --- | --- | --- |
| C#Cc1cccc([N+](=O)[O-])[nH+]1 | N | 210.0 |

C=Cc1cccc(Br)n1

| ion formed | atom | proton affinity (kcal/mol) |
| --- | --- | --- |
| C=Cc1cccc(Br)[nH+]1 | N | 219.2 |

C=Cc1cccc(C#N)n1

| ion formed | atom | proton affinity (kcal/mol) |
| --- | --- | --- |
| C=Cc1cccc(C#N)[nH+]1 | N | 212.2 |
| C=Cc1cccc(C#[NH+])n1 | N | 192.7 |

C=Cc1cccc(C(=O)OC)n1

| ion formed | atom | proton affinity (kcal/mol) |
| --- | --- | --- |
| C=Cc1cccc(C(=O)OC)[nH+]1 | N | 228.4 |
| C=Cc1cccc(C(=[OH+])OC)n1 | O | 213.1 |

C=Cc1cccc(C(C)(C)C)n1

| ion formed | atom | proton affinity (kcal/mol) |
| --- | --- | --- |
| C=Cc1cccc(C(C)(C)C)[nH+]1 | N | 231.4 |